Proton affinity by substituent (calculated, isolated molecules, 298.15 K, from a machine-learned potential, ±2 kJ/mol)

| substituent | molecule | product | proton affinity (kJ/mol) |
| --- | --- | --- | --- |
| phenyl | OCSCc1ccccc1 | OC[SH+]Cc1ccccc1 | 842 |
| hydroxy | OCSCO | OC[SH+]CO | 808 |
| methylsulfonyl | CS(=O)(=O)CSCO | CS(=O)(=O)C[SH+]CO | 793 |
| benzyl | OCSCCc1ccccc1 | OC[SH+]CCc1ccccc1 | 855 |
| methylthio | CSCSCO | CSC[SH+]CO | 816 |
| trifluoromethyl | OCSCC(F)(F)F | OC[SH+]CC(F)(F)F | 774 |
| amino | NCSCO | NC[SH+]CO | 829 |
| acetoxy | CC(=O)OCSCO | CC(=O)OC[SH+]CO | 809 |
| dihydroxyboryl | OCSCB(O)O | OC[SH+]CB(O)O | 838 |
| acetamido | CC(=O)NCSCO | CC(=O)NC[SH+]CO | 836 |
| bromo | OCSCBr | OC[SH+]CBr | 789 |
| methyl | CCSCO | CC[SH+]CO | 831 |
| cyclopropyl | OCSCC1CC1 | OC[SH+]CC1CC1 | 841 |
| vinyl | C=CCSCO | C=CC[SH+]CO | 829 |
| isopropyl | CC(C)CSCO | CC(C)C[SH+]CO | 837 |
| formyl | O=CCSCO | O=CC[SH+]CO | 818 |
| acetyl | CC(=O)CSCO | CC(=O)C[SH+]CO | 830 |
| tert-butyl | CC(C)(C)CSCO | CC(C)(C)C[SH+]CO | 843 |
| ethyl | CCCSCO | CCC[SH+]CO | 834 |
| ethynyl | C#CCSCO | C#CC[SH+]CO | 813 |